Conformers (calculated, gas phase, atoms numbered as in the SMILES, hydrogens last, from a machine-learned potential, ±0.4 kJ/mol):

**O=C(Oc1ccnc2cccnc12)c1nnsn1**

| conformer | shape | energy above the lowest (kJ/mol) |
| --- | --- | --- |
| 1 | O1-C2-O3-C4 14°; C2-O3-C4-C5 -118°; O1-C2-C14-N15 2° | 0.0 |
| 2 | O1-C2-O3-C4 16°; C2-O3-C4-C5 -118°; O1-C2-C14-N15 -178° | 0.3 |
| 3 | O1-C2-O3-C4 -151°; C2-O3-C4-C5 -147°; O1-C2-C14-N15 30° | 7.0 |

**O=C(Oc1ccncc1)[C@@]12CCCC[C@H]1CSCC2**

| conformer | shape | energy above the lowest (kJ/mol) |
| --- | --- | --- |
| 1 | O1-C2-O3-C4 2°; C2-O3-C4-C5 52°; O1-C2-C10-C11 -127°; C2 on C10 axial; C19 on C10 equatorial; C16 on C15 equatorial; C2 on C10 axial; C11 on C10 equatorial; C14 on C15 equatorial | 0.0 |
| 2 | O1-C2-O3-C4 -1°; C2-O3-C4-C5 107°; O1-C2-C10-C11 -124°; C2 on C10 axial; C19 on C10 equatorial; C16 on C15 equatorial; C2 on C10 axial; C11 on C10 equatorial; C14 on C15 equatorial | 0.3 |
| 3 | O1-C2-O3-C4 0°; C2-O3-C4-C5 -53°; O1-C2-C10-C11 55°; C2 on C10 axial; C19 on C10 equatorial; C16 on C15 equatorial; C2 on C10 axial; C11 on C10 equatorial; C14 on C15 equatorial | 6.5 |
| 4 | O1-C2-O3-C4 2°; C2-O3-C4-C5 -131°; O1-C2-C10-C11 50°; C2 on C10 axial; C19 on C10 equatorial; C16 on C15 equatorial; C2 on C10 axial; C11 on C10 equatorial; C14 on C15 equatorial | 7.1 |

**O=C(Oc1ccncc1)[C@@H]1CC[C@@H]2COC[C@@H]21**

| conformer | shape | energy above the lowest (kJ/mol) |
| --- | --- | --- |
| 1 | O1-C2-O3-C4 10°; C2-O3-C4-C5 63°; O1-C2-C10-C11 13° | 0.0 |
| 2 | O1-C2-O3-C4 -3°; C2-O3-C4-C5 129°; O1-C2-C10-C11 140° | 5.7 |
| 3 | O1-C2-O3-C4 3°; C2-O3-C4-C5 -127°; O1-C2-C10-C11 147° | 5.7 |
| 4 | O1-C2-O3-C4 -2°; C2-O3-C4-C5 -48°; O1-C2-C10-C11 145° | 5.9 |